## Enthalpies of isomers of C10H7N5O2S, computed (isolated molecules, 298.15 K, ±0.8 kcal/mol)

isomer                                  relative enthalpy (kcal/mol)
Nc1nc(NC(=O)c2cnon2)cc2ccsc12           0.0
O=S(=O)(c1cnc2cccnc2c1)c1nc[nH]n1       0.7
O=C(O[C@@H]1CSc2cncnc21)c1ccnnn1        22.0
O=S(=O)(c1ccc2ccnnc2c1)c1cnn[nH]1       35.7
O=[N+]([O-])c1nc(Nc2cccc3sccc23)n[nH]1  40.5